Torsional energies (computed, gas phase, the rest relaxed at each angle, atoms numbered as in the SMILES, hydrogens last, from a machine-learned potential, ±0.1 kcal/mol):

**CC(=O)/C=C/P(C)C**

{"c1_c2_c4_c5_angle_degrees": -165, "energy_kcal_per_mol": 0.5}
{"c1_c2_c4_c5_angle_degrees": -150, "energy_kcal_per_mol": 1.0}
{"c1_c2_c4_c5_angle_degrees": -135, "energy_kcal_per_mol": 2.0}
{"c1_c2_c4_c5_angle_degrees": -120, "energy_kcal_per_mol": 3.2}
{"c1_c2_c4_c5_angle_degrees": -105, "energy_kcal_per_mol": 4.4}
{"c1_c2_c4_c5_angle_degrees": -90, "energy_kcal_per_mol": 5.0}
{"c1_c2_c4_c5_angle_degrees": -75, "energy_kcal_per_mol": 4.4}
{"c1_c2_c4_c5_angle_degrees": -60, "energy_kcal_per_mol": 3.2}
{"c1_c2_c4_c5_angle_degrees": -45, "energy_kcal_per_mol": 2.0}
{"c1_c2_c4_c5_angle_degrees": -30, "energy_kcal_per_mol": 1.0}
{"c1_c2_c4_c5_angle_degrees": -15, "energy_kcal_per_mol": 0.3}
{"c1_c2_c4_c5_angle_degrees": 0, "energy_kcal_per_mol": 0.0}
{"c1_c2_c4_c5_angle_degrees": 15, "energy_kcal_per_mol": 0.3}
{"c1_c2_c4_c5_angle_degrees": 30, "energy_kcal_per_mol": 1.0}
{"c1_c2_c4_c5_angle_degrees": 45, "energy_kcal_per_mol": 2.0}
{"c1_c2_c4_c5_angle_degrees": 60, "energy_kcal_per_mol": 3.2}
{"c1_c2_c4_c5_angle_degrees": 75, "energy_kcal_per_mol": 4.4}
{"c1_c2_c4_c5_angle_degrees": 90, "energy_kcal_per_mol": 5.0}
{"c1_c2_c4_c5_angle_degrees": 105, "energy_kcal_per_mol": 4.4}
{"c1_c2_c4_c5_angle_degrees": 120, "energy_kcal_per_mol": 3.2}
{"c1_c2_c4_c5_angle_degrees": 135, "energy_kcal_per_mol": 2.0}
{"c1_c2_c4_c5_angle_degrees": 150, "energy_kcal_per_mol": 1.0}
{"c1_c2_c4_c5_angle_degrees": 165, "energy_kcal_per_mol": 0.5}
{"c1_c2_c4_c5_angle_degrees": 180, "energy_kcal_per_mol": 0.3}

**CC[C@@H]1C=CCC1**

{"c1_c2_c3_c4_angle_degrees": -165, "energy_kcal_per_mol": 0.2}
{"c1_c2_c3_c4_angle_degrees": -150, "energy_kcal_per_mol": 1.3}
{"c1_c2_c3_c4_angle_degrees": -135, "energy_kcal_per_mol": 2.8}
{"c1_c2_c3_c4_angle_degrees": -120, "energy_kcal_per_mol": 3.5}
{"c1_c2_c3_c4_angle_degrees": -105, "energy_kcal_per_mol": 3.0}
{"c1_c2_c3_c4_angle_degrees": -90, "energy_kcal_per_mol": 1.6}
{"c1_c2_c3_c4_angle_degrees": -75, "energy_kcal_per_mol": 0.3}
{"c1_c2_c3_c4_angle_degrees": -60, "energy_kcal_per_mol": 0.0}
{"c1_c2_c3_c4_angle_degrees": -45, "energy_kcal_per_mol": 0.8}
{"c1_c2_c3_c4_angle_degrees": -30, "energy_kcal_per_mol": 2.4}
{"c1_c2_c3_c4_angle_degrees": -15, "energy_kcal_per_mol": 4.1}
{"c1_c2_c3_c4_angle_degrees": 0, "energy_kcal_per_mol": 4.9}
{"c1_c2_c3_c4_angle_degrees": 15, "energy_kcal_per_mol": 4.1}
{"c1_c2_c3_c4_angle_degrees": 30, "energy_kcal_per_mol": 2.4}
{"c1_c2_c3_c4_angle_degrees": 45, "energy_kcal_per_mol": 0.9}
{"c1_c2_c3_c4_angle_degrees": 60, "energy_kcal_per_mol": 0.2}
{"c1_c2_c3_c4_angle_degrees": 75, "energy_kcal_per_mol": 0.8}
{"c1_c2_c3_c4_angle_degrees": 90, "energy_kcal_per_mol": 2.6}
{"c1_c2_c3_c4_angle_degrees": 105, "energy_kcal_per_mol": 4.4}
{"c1_c2_c3_c4_angle_degrees": 120, "energy_kcal_per_mol": 5.1}
{"c1_c2_c3_c4_angle_degrees": 135, "energy_kcal_per_mol": 4.4}
{"c1_c2_c3_c4_angle_degrees": 150, "energy_kcal_per_mol": 3.0}
{"c1_c2_c3_c4_angle_degrees": 165, "energy_kcal_per_mol": 1.3}
{"c1_c2_c3_c4_angle_degrees": 180, "energy_kcal_per_mol": 0.2}

**COCN=C=S**

{"o2_c3_n4_c5_angle_degrees": -165, "energy_kcal_per_mol": 0.5}
{"o2_c3_n4_c5_angle_degrees": -150, "energy_kcal_per_mol": 0.6}
{"o2_c3_n4_c5_angle_degrees": -135, "energy_kcal_per_mol": 0.6}
{"o2_c3_n4_c5_angle_degrees": -120, "energy_kcal_per_mol": 0.6}
{"o2_c3_n4_c5_angle_degrees": -105, "energy_kcal_per_mol": 0.5}
{"o2_c3_n4_c5_angle_degrees": -90, "energy_kcal_per_mol": 0.4}
{"o2_c3_n4_c5_angle_degrees": -75, "energy_kcal_per_mol": 0.3}
{"o2_c3_n4_c5_angle_degrees": -60, "energy_kcal_per_mol": 0.2}
{"o2_c3_n4_c5_angle_degrees": -45, "energy_kcal_per_mol": 0.2}
{"o2_c3_n4_c5_angle_degrees": -30, "energy_kcal_per_mol": 0.1}
{"o2_c3_n4_c5_angle_degrees": -15, "energy_kcal_per_mol": 0.0}
{"o2_c3_n4_c5_angle_degrees": 0, "energy_kcal_per_mol": 0.0}
{"o2_c3_n4_c5_angle_degrees": 15, "energy_kcal_per_mol": 0.0}
{"o2_c3_n4_c5_angle_degrees": 30, "energy_kcal_per_mol": 0.1}
{"o2_c3_n4_c5_angle_degrees": 45, "energy_kcal_per_mol": 0.2}
{"o2_c3_n4_c5_angle_degrees": 60, "energy_kcal_per_mol": 0.2}
{"o2_c3_n4_c5_angle_degrees": 75, "energy_kcal_per_mol": 0.3}
{"o2_c3_n4_c5_angle_degrees": 90, "energy_kcal_per_mol": 0.4}
{"o2_c3_n4_c5_angle_degrees": 105, "energy_kcal_per_mol": 0.5}
{"o2_c3_n4_c5_angle_degrees": 120, "energy_kcal_per_mol": 0.6}
{"o2_c3_n4_c5_angle_degrees": 135, "energy_kcal_per_mol": 0.6}
{"o2_c3_n4_c5_angle_degrees": 150, "energy_kcal_per_mol": 0.6}
{"o2_c3_n4_c5_angle_degrees": 165, "energy_kcal_per_mol": 0.5}
{"o2_c3_n4_c5_angle_degrees": 180, "energy_kcal_per_mol": 0.5}

**O=CC(F)F**

{"o1_c2_c3_f4_angle_degrees": -165, "energy_kcal_per_mol": 0.9}
{"o1_c2_c3_f4_angle_degrees": -150, "energy_kcal_per_mol": 0.4}
{"o1_c2_c3_f4_angle_degrees": -135, "energy_kcal_per_mol": 0.1}
{"o1_c2_c3_f4_angle_degrees": -120, "energy_kcal_per_mol": 0.0}
{"o1_c2_c3_f4_angle_degrees": -105, "energy_kcal_per_mol": 0.2}
{"o1_c2_c3_f4_angle_degrees": -90, "energy_kcal_per_mol": 0.5}
{"o1_c2_c3_f4_angle_degrees": -75, "energy_kcal_per_mol": 1.0}
{"o1_c2_c3_f4_angle_degrees": -60, "energy_kcal_per_mol": 1.3}
{"o1_c2_c3_f4_angle_degrees": -45, "energy_kcal_per_mol": 1.4}
{"o1_c2_c3_f4_angle_degrees": -30, "energy_kcal_per_mol": 1.4}
{"o1_c2_c3_f4_angle_degrees": -15, "energy_kcal_per_mol": 1.5}
{"o1_c2_c3_f4_angle_degrees": 0, "energy_kcal_per_mol": 1.8}
{"o1_c2_c3_f4_angle_degrees": 15, "energy_kcal_per_mol": 1.5}
{"o1_c2_c3_f4_angle_degrees": 30, "energy_kcal_per_mol": 1.4}
{"o1_c2_c3_f4_angle_degrees": 45, "energy_kcal_per_mol": 1.4}
{"o1_c2_c3_f4_angle_degrees": 60, "energy_kcal_per_mol": 1.3}
{"o1_c2_c3_f4_angle_degrees": 75, "energy_kcal_per_mol": 1.0}
{"o1_c2_c3_f4_angle_degrees": 90, "energy_kcal_per_mol": 0.5}
{"o1_c2_c3_f4_angle_degrees": 105, "energy_kcal_per_mol": 0.2}
{"o1_c2_c3_f4_angle_degrees": 120, "energy_kcal_per_mol": 0.0}
{"o1_c2_c3_f4_angle_degrees": 135, "energy_kcal_per_mol": 0.1}
{"o1_c2_c3_f4_angle_degrees": 150, "energy_kcal_per_mol": 0.4}
{"o1_c2_c3_f4_angle_degrees": 165, "energy_kcal_per_mol": 0.9}
{"o1_c2_c3_f4_angle_degrees": 180, "energy_kcal_per_mol": 1.3}